# Enthalpies of isomers (computed, isolated molecules, 298.15 K)

## C10H13N (±0.5 kcal/mol)

isomer: relative enthalpy (kcal/mol)
CCc1ccc(C2CC2)nc1: 0.0
Cc1ccc([C@@H]2CCN2)cc1: 4.1

## C15H21NO5S (±0.3 kcal/mol)

CC(=O)N[C@@H]1CC[C@@H]2[C@@H]1[C@H](S(=O)(=O)c1ccoc1)CC[C@@H]2O: 0.0
CC(=O)N[C@@H]1CC[C@@H]2[C@H]1[C@@H](S(=O)(=O)c1ccoc1)CC[C@H]2O: 1.0
CC(=O)N[C@@H]1CC[C@H]2[C@@H]1[C@H](S(=O)(=O)c1ccoc1)CC[C@@H]2O: 3.2

## C14H24ClN3O4 (±0.9 kcal/mol)

CN[C@@H](OCCC(C)=O)[C@H](C)c1[nH]nc(OC)c1O[C@@H](C)Cl: 0.0
CC(=O)[C@@H]1CCCN(CO/C=C/[C@@H]2NCOC[C@@H]2NO)[C@@H]1Cl: 37.0

## C9H14O2 (±0.2 kcal/mol)

C=C[C@@H]1C[C@@H](C(C)C)C(=O)O1: 0.0
C=C[C@@H]1C[C@H](C(C)C)C(=O)O1: 0.0

## C14H16N2 (±0.3 kcal/mol)

C/N=C(\Cc1ccc(C#N)cc1)C1CCC1: 0.0
C/N=C(/Cc1ccc(C#N)cc1)C1CCC1: 0.0

## C4H6N4OS (±0.2 kcal/mol)

NNc1cnsc1/C=N/O: 0.0
NNc1cnsc1/C=N\O: 2.0

## C11H21NSi (±0.2 kcal/mol)

CN(C)/C=C/C=C/C=C/[Si](C)(C)C: 0.0
CN(C)/C=C/C=C\C=C\[Si](C)(C)C: 1.1
CN(C)/C=C/C=C/C=C\[Si](C)(C)C: 1.5
CN(C)/C=C/C=C\C=C/[Si](C)(C)C: 2.9

## C8H16Si (±0.4 kcal/mol)

C=C(C)/C=C/[Si](C)(C)C: 0.0
CCC=C=C[Si](C)(C)C: 12.6
[SiH3][C@@H]1CC[C@H](C2CC2)C1: 30.7
CCC1=C[C@@H]1[Si](C)(C)C: 36.6
CC#CC[SiH2]C(C)(C)C: 36.6